**Bond strengths (computed, gas phase, 298.15 K, ±0.5 kcal/mol)**

**C=CC(C)CCC(=O)O**

{"bond": "C-C", "radicals_formed": "C=C[CH]C + [CH2]CC(=O)O", "bond_dissociation_enthalpy_kcal_per_mol": 74.4}
{"bond": "C-C", "radicals_formed": "C=C[CH]CCC(=O)O + [CH3] (methyl radical)", "bond_dissociation_enthalpy_kcal_per_mol": 75.5}
{"bond": "C-H", "radicals_formed": "C=C[C](C)CCC(=O)O + [H] (hydrogen atom)", "bond_dissociation_enthalpy_kcal_per_mol": 84.0}
{"bond": "C-C", "radicals_formed": "[CH2]C(C)C=C + [CH2]C(=O)O", "bond_dissociation_enthalpy_kcal_per_mol": 87.1}
{"bond": "C-C", "radicals_formed": "[CH2]CC(C)C=C + O=[C]O", "bond_dissociation_enthalpy_kcal_per_mol": 93.6}
{"bond": "C-H", "radicals_formed": "C=CC(C)C[CH]C(=O)O + [H] (hydrogen atom)", "bond_dissociation_enthalpy_kcal_per_mol": 94.3}
{"bond": "C-C", "radicals_formed": "[CH]=C (vinyl radical) + C[CH]CCC(=O)O", "bond_dissociation_enthalpy_kcal_per_mol": 99.7}
{"bond": "C-H", "radicals_formed": "C=CC(C)[CH]CC(=O)O + [H] (hydrogen atom)", "bond_dissociation_enthalpy_kcal_per_mol": 100.0}
{"bond": "C-H", "radicals_formed": "[CH2]C(C=C)CCC(=O)O + [H] (hydrogen atom)", "bond_dissociation_enthalpy_kcal_per_mol": 102.0}
{"bond": "C-H", "radicals_formed": "C=[C]C(C)CCC(=O)O + [H] (hydrogen atom)", "bond_dissociation_enthalpy_kcal_per_mol": 107.8}
{"bond": "O-H", "radicals_formed": "C=CC(C)CCC([O])=O + [H] (hydrogen atom)", "bond_dissociation_enthalpy_kcal_per_mol": 109.4}
{"bond": "C-O", "radicals_formed": "C=CC(C)CC[C]=O + [OH] (hydroxyl radical)", "bond_dissociation_enthalpy_kcal_per_mol": 109.5}
{"bond": "C-H", "radicals_formed": "[CH]=CC(C)CCC(=O)O + [H] (hydrogen atom)", "bond_dissociation_enthalpy_kcal_per_mol": 111.1}

**C=CC(C)CCC(C)=O**

{"bond": "C-C", "radicals_formed": "C=C[CH]C + [CH2]CC(C)=O", "bond_dissociation_enthalpy_kcal_per_mol": 74.4}
{"bond": "C-C", "radicals_formed": "C=C[CH]CCC(C)=O + [CH3] (methyl radical)", "bond_dissociation_enthalpy_kcal_per_mol": 75.4}
{"bond": "C-C", "radicals_formed": "[CH2]CC(C)C=C + C[C]=O (acetyl radical)", "bond_dissociation_enthalpy_kcal_per_mol": 84.3}
{"bond": "C-C", "radicals_formed": "C=CC(C)CC[C]=O + [CH3] (methyl radical)", "bond_dissociation_enthalpy_kcal_per_mol": 84.7}
{"bond": "C-C", "radicals_formed": "[CH2]C(C)C=C + [CH2]C(C)=O", "bond_dissociation_enthalpy_kcal_per_mol": 85.2}
{"bond": "C-H", "radicals_formed": "C=C[C](C)CCC(C)=O + [H] (hydrogen atom)", "bond_dissociation_enthalpy_kcal_per_mol": 85.2}
{"bond": "C-H", "radicals_formed": "C=CC(C)C[CH]C(C)=O + [H] (hydrogen atom)", "bond_dissociation_enthalpy_kcal_per_mol": 92.2}
{"bond": "C-H", "radicals_formed": "[CH2]C(=O)CCC(C)C=C + [H] (hydrogen atom)", "bond_dissociation_enthalpy_kcal_per_mol": 96.4}
{"bond": "C-H", "radicals_formed": "C=CC(C)[CH]CC(C)=O + [H] (hydrogen atom)", "bond_dissociation_enthalpy_kcal_per_mol": 99.7}
{"bond": "C-C", "radicals_formed": "[CH]=C (vinyl radical) + C[CH]CCC(C)=O", "bond_dissociation_enthalpy_kcal_per_mol": 100.1}
{"bond": "C-H", "radicals_formed": "[CH2]C(C=C)CCC(C)=O + [H] (hydrogen atom)", "bond_dissociation_enthalpy_kcal_per_mol": 102.0}
{"bond": "C-H", "radicals_formed": "C=[C]C(C)CCC(C)=O + [H] (hydrogen atom)", "bond_dissociation_enthalpy_kcal_per_mol": 107.7}
{"bond": "C-H", "radicals_formed": "[CH]=CC(C)CCC(C)=O + [H] (hydrogen atom)", "bond_dissociation_enthalpy_kcal_per_mol": 111.3}